Geometry and vibrations (calculated, gas phase, Å, at the energy minimum)

CNCN(C(C)=O)c1nsc(C)n1, C7H12N4OS

Frequencies (harmonic, cm-1): 33, 46, 70, 78, 97, 147, 154, 194, 215, 246, 263, 293, 324, 349, 412, 437, 465, 547, 567, 602, 611, 684, 708, 755, 802, 850, 886, 954, 981, 1004, 1026, 1045, 1064, 1079, 1117, 1161, 1194, 1220, 1241, 1316, 1366, 1377, 1405, 1416, 1432, 1460, 1472, 1484, 1487, 1491, 1496, 1500, 1505, 1514, 1534, 1558, 1733, 2980, 3056, 3070, 3076, 3112, 3127, 3133, 3148, 3153, 3169, 3173, 3553
Zero-point energy: 527.6 kJ/mol
Entropy at 298.15 K (vibrations below 60 cm^-1 counted as 60): 492.5 J/(mol K)
Rotational constants (GHz): 1.093, 0.518, 0.413

25
CNCN(C(C)=O)c1nsc(C)n1 C7H12N4OS
H 2.26 0.78 -3.55
C -1.60 -0.97 1.37
N 0.78 0.26 -1.16
C 2.11 -1.50 0.59
N -0.32 -0.91 0.62
S -1.10 0.35 -2.81
C 1.48 1.46 -3.21
H 1.94 2.25 -2.63
O 0.71 -1.55 2.51
H -0.85 1.68 1.20
H -1.11 0.03 3.03
H -1.99 2.17 2.46
H 0.98 1.89 -4.07
C 0.81 -1.31 1.32
C -0.32 -0.38 -0.67
H -2.59 1.47 0.95
H 2.71 -2.18 1.20
H -1.61 -1.91 1.90
C -1.79 1.42 1.69
H -2.39 -0.96 0.62
N -1.80 0.10 2.30
C 0.51 0.71 -2.35
H 1.97 -1.90 -0.41
H 2.62 -0.55 0.49
N -1.41 -0.45 -1.40

C[S@](=O)C(=O)/C=C/[C@H](O)c1ccccc1, C11H12O3S

Frequencies (harmonic, cm-1): 16, 24, 32, 55, 94, 141, 157, 201, 210, 220, 247, 264, 292, 315, 328, 360, 385, 409, 434, 546, 595, 622, 640, 676, 693, 712, 775, 805, 848, 862, 902, 935, 954, 960, 977, 992, 1010, 1018, 1024, 1046, 1052, 1098, 1120, 1148, 1174, 1197, 1216, 1223, 1284, 1314, 1322, 1328, 1348, 1375, 1410, 1457, 1474, 1489, 1530, 1636, 1651, 1676, 1749, 2992, 3049, 3158, 3166, 3169, 3173, 3182, 3190, 3200, 3210, 3227, 3843
Zero-point energy: 547.9 kJ/mol
Entropy at 298.15 K (vibrations below 60 cm^-1 counted as 60): 521.4 J/(mol K)
Rotational constants (GHz): 1.112, 0.229, 0.222

27
C[S@](=O)C(=O)/C=C/[C@H](O)c1ccccc1 C11H12O3S
C 2.98 2.66 0.46
C 0.34 1.79 0.56
C 1.14 1.48 -0.54
H 3.07 1.68 -1.45
H -0.80 -5.22 -2.08
S -2.20 -3.57 -1.15
H -1.59 1.77 1.47
C 2.19 2.97 1.56
C -0.64 -4.44 -1.34
O -1.14 -3.00 1.21
H 0.25 2.79 2.46
C -1.10 1.31 0.60
C 0.87 2.54 1.61
C -1.54 -2.48 0.20
C -1.61 -1.04 -0.10
C -1.13 -0.17 0.80
H -2.04 -0.73 -1.04
H -1.65 2.55 -0.78
O -2.42 -2.75 -2.36
H 0.72 0.90 -1.35
H 2.60 3.55 2.37
H -0.36 -4.87 -0.38
H -0.70 -0.54 1.72
C 2.45 1.92 -0.59
O -1.80 1.62 -0.58
H 4.01 3.00 0.42
H 0.11 -3.73 -1.69

C[S@](=O)C(=O)/C=C/[C@@H](O)c1ccccc1, C11H12O3S

Frequencies (harmonic, cm-1): 17, 24, 32, 52, 95, 140, 156, 199, 211, 217, 246, 266, 287, 316, 330, 358, 385, 409, 433, 545, 598, 620, 634, 686, 691, 712, 776, 800, 849, 862, 901, 935, 954, 960, 976, 992, 1010, 1018, 1027, 1046, 1051, 1098, 1120, 1147, 1174, 1197, 1215, 1224, 1282, 1314, 1322, 1327, 1348, 1376, 1408, 1458, 1475, 1490, 1530, 1635, 1651, 1675, 1749, 2988, 3050, 3159, 3166, 3169, 3172, 3182, 3191, 3200, 3210, 3226, 3843
Zero-point energy: 547.8 kJ/mol
Entropy at 298.15 K (vibrations below 60 cm^-1 counted as 60): 521.6 J/(mol K)
Rotational constants (GHz): 1.307, 0.212, 0.210

27
C[S@](=O)C(=O)/C=C/[C@@H](O)c1ccccc1 C11H12O3S
C 0.94 -0.98 3.35
C -1.29 -0.35 4.01
C -1.69 -0.40 2.67
H 1.96 -1.21 3.61
S 2.07 1.00 -3.55
C 0.54 -1.02 2.02
H 1.68 1.86 -5.71
H 0.97 2.91 -4.45
H 1.24 -1.28 1.24
H 0.54 -0.79 -1.95
C -0.78 -0.73 1.68
H -2.29 -0.62 0.19
C -0.57 0.34 -0.53
O -0.86 -1.99 -0.40
C 0.03 -0.64 4.34
C 0.27 0.18 -1.56
O 0.65 2.53 -1.91
H -2.72 -0.17 2.41
O 2.00 -0.44 -3.87
C 0.85 1.37 -2.20
C 1.11 1.89 -4.79
H 0.34 -0.60 5.38
H -2.00 -0.08 4.77
H -1.15 -2.71 0.16
H -0.80 1.35 -0.19
C -1.21 -0.77 0.22
H 0.15 1.38 -4.92

C[S@](=O)C(=O)/C=C\[C@@H](O)c1ccccc1, C11H12O3S

Frequencies (harmonic, cm-1): 30, 51, 60, 83, 119, 149, 173, 180, 230, 252, 277, 300, 340, 344, 383, 407, 410, 439, 529, 554, 608, 626, 687, 702, 712, 735, 756, 779, 831, 854, 864, 934, 953, 962, 978, 993, 994, 1010, 1019, 1034, 1051, 1082, 1103, 1113, 1174, 1203, 1210, 1229, 1282, 1331, 1334, 1344, 1372, 1404, 1456, 1467, 1490, 1494, 1534, 1634, 1654, 1687, 1771, 3045, 3056, 3159, 3169, 3173, 3174, 3177, 3178, 3187, 3198, 3208, 3494
Zero-point energy: 550.2 kJ/mol
Entropy at 298.15 K (vibrations below 60 cm^-1 counted as 60): 504.8 J/(mol K)
Rotational constants (GHz): 1.217, 0.308, 0.283

27
C[S@](=O)C(=O)/C=C\[C@@H](O)c1ccccc1 C11H12O3S
H 2.62 -0.05 -3.96
H -1.88 0.73 -0.90
H -0.65 2.48 0.57
H -3.74 -1.60 2.63
H 1.21 3.27 -0.70
O 1.42 1.99 -3.19
C -1.70 -1.50 3.30
H 0.58 -0.62 -0.84
O 2.33 -0.45 -0.44
C -0.16 -0.41 1.80
H 0.84 -0.09 1.56
H -3.29 -0.42 0.50
C -2.74 -1.27 2.40
C -0.23 1.84 -0.20
C -0.92 0.52 -0.42
C 1.47 1.62 -2.05
H 3.17 -1.49 -3.05
H 0.39 -1.27 3.68
H -1.90 -2.02 4.23
C 0.81 2.29 -0.90
H 1.44 -1.03 -3.05
C 2.46 -0.67 -3.09
C -1.20 -0.17 0.89
C -0.41 -1.08 2.99
S 2.77 0.33 -1.63
C -2.49 -0.60 1.20
O -0.20 -0.30 -1.32

COCC[C@H](Cl)CN, C5H12ClNO

Frequencies (harmonic, cm-1): 45, 74, 98, 151, 197, 219, 248, 270, 308, 345, 393, 487, 558, 631, 829, 862, 923, 949, 1032, 1061, 1091, 1117, 1152, 1173, 1187, 1188, 1209, 1255, 1262, 1290, 1328, 1357, 1402, 1428, 1441, 1468, 1482, 1500, 1505, 1513, 1530, 1657, 2985, 2989, 2997, 3028, 3043, 3052, 3064, 3091, 3131, 3142, 3510, 3597
Zero-point energy: 459.6 kJ/mol
Entropy at 298.15 K (vibrations below 60 cm^-1 counted as 60): 413.9 J/(mol K)
Rotational constants (GHz): 2.818, 0.835, 0.757

20
COCC[C@H](Cl)CN C5H12ClNO
H -1.01 0.51 -2.36
Cl -1.23 0.52 1.79
C -1.38 -2.07 -2.16
H -1.88 0.09 -0.87
H 0.49 -0.75 0.85
H -2.34 -2.10 -1.64
C 0.31 0.32 0.85
C 1.42 1.04 1.59
C 0.12 0.84 -0.56
C -0.90 0.07 -1.36
H -0.18 1.89 -0.52
H 1.18 2.11 1.62
H 1.08 0.78 -1.07
N 1.66 0.43 2.89
H -1.54 -1.70 -3.17
H 2.43 0.89 3.35
H 2.33 0.92 0.99
H -0.96 -3.08 -2.21
H 0.85 0.56 3.48
O -0.45 -1.27 -1.47